Calculated bond dissociation enthalpy by substituent (gas phase, 298.15 K, ±0.6 kcal/mol)

| substituent | molecule | product | bond dissociation enthalpy (kcal/mol) |
| --- | --- | --- | --- |
| tert-butyl | CC(C)(C)CNCF | CC(C)(C)CN[CH]F + [H] | 99.1 |
| ethyl | CCCNCF | CCCN[CH]F + [H] | 99.3 |
| ethynyl | C#CCNCF | C#CCN[CH]F + [H] | 99.7 |
| chloro | FCNCCl | F[CH]NCCl + [H] | 99.7 |
| hydroxymethyl | OCCNCF | OCCN[CH]F + [H] | 99.8 |

| substituent | molecule | product | bond dissociation enthalpy (kcal/mol) |
| --- | --- | --- | --- |
| dimethylamino | CN(C)c1cccc(CO)c1 | CN(C)c1[c]c(CO)ccc1 + [H] | 111.5 |
| benzyl | OCc1cccc(Cc2ccccc2)c1 | OCc1[c]c(Cc2ccccc2)ccc1 + [H] | 113.1 |
| 2-hydroxyethyl | OCCc1cccc(CO)c1 | OCCc1[c]c(CO)ccc1 + [H] | 113.3 |
| methoxycarbonyl | COC(=O)c1cccc(CO)c1 | COC(=O)c1[c]c(CO)ccc1 + [H] | 114.1 |
| trifluoromethyl | OCc1cccc(C(F)(F)F)c1 | OCc1[c]c(C(F)(F)F)ccc1 + [H] | 114.2 |

| substituent | molecule | product | bond dissociation enthalpy (kcal/mol) |
| --- | --- | --- | --- |
| aminomethyl | NCc1ccc2cc(C(N)=O)oc2c1 | NCc1ccc2[c]c(C(N)=O)oc2c1 + [H] | 121.4 |
| ethyl | CCc1ccc2cc(C(N)=O)oc2c1 | CCc1ccc2[c]c(C(N)=O)oc2c1 + [H] | 121.4 |
| phenyl | NC(=O)c1cc2ccc(-c3ccccc3)cc2o1 | NC(=O)c1[c]c2ccc(-c3ccccc3)cc2o1 + [H] | 121.5 |
| carbamoyl | NC(=O)c1ccc2cc(C(N)=O)oc2c1 | NC(=O)c1ccc2[c]c(C(N)=O)oc2c1 + [H] | 121.7 |
| nitro | NC(=O)c1cc2ccc([N+](=O)[O-])cc2o1 | NC(=O)c1[c]c2ccc([N+](=O)[O-])cc2o1 + [H] | 122.1 |